Conformers, calculated (gas phase, atoms numbered as in the SMILES, hydrogens last, ±0.1 kcal/mol)

OCC[C@@H]1CC[C@@H]2NCC[C@@H]12:

conformer,shape,relative energy (kcal/mol)
1,H12-O1-C2-C3 179°; O1-C2-C3-C4 59°; C2-C3-C4-C5 177°,0.00
2,H12-O1-C2-C3 179°; O1-C2-C3-C4 -62°; C2-C3-C4-C5 -64°,0.06
3,H12-O1-C2-C3 -68°; O1-C2-C3-C4 59°; C2-C3-C4-C5 175°,0.07
4,H12-O1-C2-C3 -64°; O1-C2-C3-C4 -61°; C2-C3-C4-C5 -64°,0.21
5,H12-O1-C2-C3 -59°; O1-C2-C3-C4 179°; C2-C3-C4-C5 -179°,0.36

OCC[C@@H]1CC[C@@H]2NCC[C@H]12:

conformer,shape,relative energy (kcal/mol)
1,H12-O1-C2-C3 62°; O1-C2-C3-C4 58°; C2-C3-C4-C5 -179°,0.00
2,H12-O1-C2-C3 -180°; O1-C2-C3-C4 -62°; C2-C3-C4-C5 -66°,0.17
3,H12-O1-C2-C3 178°; O1-C2-C3-C4 177°; C2-C3-C4-C5 -178°,0.26
4,H12-O1-C2-C3 -178°; O1-C2-C3-C4 -178°; C2-C3-C4-C5 -66°,0.49
5,H12-O1-C2-C3 -61°; O1-C2-C3-C4 -177°; C2-C3-C4-C5 -67°,0.51

OCC[C@@H]1CC[C@H]2NCC[C@H]12:

conformer,shape,relative energy (kcal/mol)
1,H12-O1-C2-C3 -64°; O1-C2-C3-C4 -61°; C2-C3-C4-C5 -68°,0.00
2,H12-O1-C2-C3 -179°; O1-C2-C3-C4 178°; C2-C3-C4-C5 -68°,0.07
3,H12-O1-C2-C3 -176°; O1-C2-C3-C4 68°; C2-C3-C4-C5 -165°,0.21
4,H12-O1-C2-C3 -179°; O1-C2-C3-C4 -176°; C2-C3-C4-C5 -164°,0.22
5,H12-O1-C2-C3 62°; O1-C2-C3-C4 179°; C2-C3-C4-C5 -164°,0.41

CCc1ccc(CCl)cc1:

conformer,shape,relative energy (kcal/mol)
1,C1-C2-C3-C4 -89°; C5-C6-C7-Cl8 89°,0.00
2,C1-C2-C3-C4 90°; C5-C6-C7-Cl8 90°,0.00

CC(C)(C)C(=O)CC(=O)O:

conformer,shape,relative energy (kcal/mol)
1,C1-C2-C5-O6 129°; C2-C5-C7-C8 -151°; C5-C7-C8-O9 153°; C7-C8-O10-H22 9°; hydrogen bond O10-H···O6 1.75 Å,0.00
2,C1-C2-C5-O6 -17°; C2-C5-C7-C8 165°; C5-C7-C8-O9 104°; C7-C8-O10-H22 177°,1.12
3,C1-C2-C5-O6 15°; C2-C5-C7-C8 96°; C5-C7-C8-O9 -5°; C7-C8-O10-H22 -180°,1.35
4,C1-C2-C5-O6 58°; C2-C5-C7-C8 79°; C5-C7-C8-O9 -5°; C7-C8-O10-H22 -179°,1.76
5,C1-C2-C5-O6 144°; C2-C5-C7-C8 -63°; C5-C7-C8-O9 109°; C7-C8-O10-H22 180°,1.84

C=C[C@@H](N/C=C/C(=O)O)c1ccc(OC)cc1:

conformer,shape,relative energy (kcal/mol)
1,C1-C2-C3-N4 127°; C2-C3-N4-C5 -77°; C3-N4-C5-C6 9°; C5-C6-C7-O8 0°; C6-C7-O9-H25 -180°,0.00
2,C1-C2-C3-N4 126°; C2-C3-N4-C5 -77°; C3-N4-C5-C6 9°; C5-C6-C7-O8 -1°; C6-C7-O9-H25 180°,0.12
3,C1-C2-C3-N4 -142°; C2-C3-N4-C5 -77°; C3-N4-C5-C6 5°; C5-C6-C7-O8 -1°; C6-C7-O9-H25 -180°,0.51
4,C1-C2-C3-N4 -1°; C2-C3-N4-C5 -76°; C3-N4-C5-C6 167°; C5-C6-C7-O8 -1°; C6-C7-O9-H25 -180°,0.58
5,C1-C2-C3-N4 120°; C2-C3-N4-C5 -56°; C3-N4-C5-C6 -161°; C5-C6-C7-O8 0°; C6-C7-O9-H25 -180°,0.84